## Deprotonation enthalpies, computed (gas phase, 298.15 K, from a machine-learned potential, ±0.5 kcal/mol)

### COCNS(=O)(=O)CNC(C)=O

ion formed: atom; deprotonation enthalpy (kcal/mol)
- COC[N-]S(=O)(=O)CNC(C)=O: N; 335.6
- COCNS(=O)(=O)C[N-]C(C)=O: N; 340.8
- [CH2-]C(=O)NCS(=O)(=O)NCOC: C; 356.9
- COCNS(=O)(=O)[CH-]NC(C)=O: C; 357.3

### CN(C)C1CC(C=O)CCC1=O

- CN(C)C1C[C-](C=O)CCC1=O: C; 355.4
- CN(C)[C-]1CC(C=O)CCC1=O: C; 357.7
- CN(C)C1CC(C=O)C[CH-]C1=O: C; 359.9

### O=C(O)c1nccs1

- O=C([O-])c1nccs1: O; 335.6